Geometry and vibrations (computed, gas phase, Å, at the energy minimum)

NS(=O)(=O)c1nnc(/N=C\c2ccncc2C(=O)NC2CCC2)o1, C13H14N6O4S

38
NS(=O)(=O)c1nnc(/N=C\c2ccncc2C(=O)NC2CCC2)o1 C13H14N6O4S
N 4.6449 -3.1931 -0.4860
S 4.8233 -1.6853 0.0440
O 5.1321 -1.7347 1.4271
O 5.6089 -0.9740 -0.8967
C 3.1846 -1.0146 -0.0630
N 2.1229 -1.6219 -0.4622
N 1.0878 -0.6917 -0.3241
C 1.6408 0.3830 0.1469
N 1.0596 1.6136 0.3362
C 0.0044 1.6610 1.0562
C -0.5120 0.5903 1.9485
C 0.2287 0.2242 3.0697
C -0.3162 -0.6982 3.9537
N -1.5239 -1.2474 3.8010
C -2.2243 -0.8873 2.7261
C -1.7657 0.0102 1.7644
C -2.6058 0.2980 0.5586
O -3.7870 0.5896 0.6419
N -1.9251 0.2187 -0.6099
C -2.5953 0.4681 -1.8716
C -2.7777 1.9800 -2.1304
C -1.4231 1.9749 -2.8770
C -1.5695 0.4423 -3.0219
O 2.9735 0.2628 0.3288
H 4.4180 -3.2661 -1.4669
H 4.0905 -3.7839 0.1159
H -0.5286 2.6080 1.0656
H 1.1976 0.6637 3.2644
H 0.2387 -1.0014 4.8316
H -3.2035 -1.3324 2.6063
H -1.0290 -0.2537 -0.6177
H -3.4835 -0.1561 -1.9505
H -3.6101 2.1543 -2.8097
H -2.8936 2.6094 -1.2518
H -0.5968 2.2370 -2.2180
H -1.3479 2.5598 -3.7895
H -2.0519 0.1715 -3.9585
H -0.6858 -0.1787 -2.8815

Vibrational wavenumbers, cm⁻¹: 15, 24, 30, 41, 45, 71, 73, 89, 97, 105, 138, 149, 173, 195, 216, 238, 275, 286, 315, 332, 359, 373, 391, 408, 441, 462, 484, 494, 519, 558, 564, 598, 644, 661, 675, 678, 701, 704, 720, 744, 766, 791, 798, 846, 861, 900, 904, 910, 917, 929, 948, 959, 961, 968, 986, 1002, 1008, 1058, 1068, 1079, 1090, 1093, 1155, 1176, 1179, 1199, 1208, 1239, 1244, 1250, 1255, 1260, 1265, 1284, 1293, 1302, 1339, 1360, 1382, 1408, 1439, 1453, 1478, 1488, 1512, 1513, 1547, 1564, 1573, 1597, 1597, 1631, 1699, 1735, 3065, 3072, 3074, 3089, 3121, 3132, 3137, 3143, 3180, 3188, 3196, 3501, 3543, 3661
Zero-point energy: 7.727 eV
Entropy at 298.15 K (vibrations below 60 cm^-1 counted as 60): 646.7 J/(mol K)
Rotational constants (GHz): 0.345, 0.142, 0.113

NS(=O)(=O)c1nnc(OC[C@@H]2CCCSC2)n1C(=O)O, C9H14N4O5S2

34
NS(=O)(=O)c1nnc(OC[C@@H]2CCCSC2)n1C(=O)O C9H14N4O5S2
N 2.5167 2.7600 4.3641
S 0.9779 2.2663 4.3986
O 0.9236 1.1057 5.2110
O 0.1691 3.4122 4.6060
C 0.7142 1.7412 2.7143
N 1.6603 1.8007 1.8278
N 1.1499 1.3308 0.6185
C -0.0855 1.0183 0.8496
O -0.9822 0.5384 -0.0035
C -0.5078 0.3028 -1.3593
C 0.2897 -0.9827 -1.4505
C 0.8448 -1.1554 -2.8689
C -0.2137 -1.4258 -3.9375
C -1.0329 -2.6719 -3.6364
S -1.9422 -2.5384 -2.0794
C -0.5208 -2.2026 -1.0152
N -0.4514 1.2432 2.1582
C -1.7059 1.0275 2.8229
O -1.8276 1.2542 3.9802
O -2.6667 0.5666 2.0354
H 3.1707 2.0125 4.1807
H 2.6634 3.5647 3.7718
H 0.0926 1.1599 -1.6575
H -1.4229 0.2527 -1.9402
H 1.1415 -0.8865 -0.7729
H 1.5463 -1.9934 -2.8526
H 1.4251 -0.2709 -3.1379
H 0.2856 -1.5541 -4.9001
H -0.8860 -0.5724 -4.0424
H -1.7833 -2.8469 -4.4055
H -0.3887 -3.5526 -3.5899
H 0.1251 -3.0820 -1.0019
H -0.9201 -2.0737 -0.0098
H -2.3586 0.4515 1.1222

Vibrational wavenumbers, cm⁻¹: 16, 24, 31, 52, 69, 99, 106, 131, 144, 158, 192, 231, 247, 250, 280, 295, 322, 337, 362, 376, 393, 432, 445, 453, 470, 513, 533, 583, 602, 625, 670, 680, 691, 702, 724, 729, 732, 765, 773, 820, 830, 856, 894, 903, 960, 980, 1005, 1014, 1054, 1065, 1070, 1103, 1105, 1112, 1152, 1178, 1201, 1216, 1249, 1271, 1274, 1304, 1312, 1327, 1348, 1361, 1378, 1388, 1398, 1420, 1435, 1453, 1457, 1468, 1472, 1488, 1494, 1500, 1509, 1603, 1623, 1902, 3030, 3036, 3037, 3045, 3057, 3074, 3084, 3091, 3105, 3111, 3165, 3538, 3638, 3650
Zero-point energy: 7.058 eV
Entropy at 298.15 K (vibrations below 60 cm^-1 counted as 60): 592.5 J/(mol K)
Rotational constants (GHz): 0.740, 0.132, 0.120

NS(=O)(=O)c1nnccc1/C=C/c1nnc[nH]1, C8H8N6O2S

25
NS(=O)(=O)c1nnccc1/C=C/c1nnc[nH]1 C8H8N6O2S
N 2.8763 -0.3871 2.9252
S 1.5406 -0.0797 2.0689
O 1.2619 1.3146 2.1871
O 0.5621 -1.0539 2.4220
C 1.9542 -0.3737 0.3518
N 3.2038 -0.7497 0.1413
N 3.6234 -1.0104 -1.0969
C 2.7538 -0.8746 -2.0941
C 1.4317 -0.4746 -1.9288
C 0.9746 -0.2120 -0.6485
C -0.3916 0.2032 -0.3392
C -1.4364 -0.0009 -1.1549
C -2.7927 0.3866 -0.8453
N -3.8031 0.2504 -1.6751
N -4.9305 0.7197 -1.0413
C -4.5627 1.1182 0.1481
N -3.2280 0.9359 0.3257
H 3.1605 -1.3552 2.8618
H 3.6339 0.2431 2.6999
H 3.1507 -1.0923 -3.0754
H 0.7902 -0.3569 -2.7902
H -0.5375 0.6855 0.6172
H -1.3313 -0.4984 -2.1097
H -5.2116 1.5345 0.8973
H -2.6922 1.1278 1.1532

Vibrational wavenumbers, cm⁻¹: 28, 35, 49, 61, 97, 110, 165, 194, 204, 249, 257, 306, 322, 345, 386, 440, 482, 491, 535, 547, 581, 586, 615, 673, 688, 713, 740, 784, 811, 847, 857, 882, 900, 910, 966, 987, 1000, 1027, 1048, 1055, 1106, 1112, 1119, 1153, 1202, 1212, 1244, 1270, 1289, 1350, 1376, 1397, 1412, 1441, 1447, 1516, 1561, 1583, 1605, 1610, 1700, 3192, 3197, 3200, 3211, 3280, 3531, 3637, 3659
Zero-point energy: 4.810 eV
Entropy at 298.15 K (vibrations below 60 cm^-1 counted as 60): 517.9 J/(mol K)
Rotational constants (GHz): 0.775, 0.248, 0.196

NS(=O)(=O)c1nncnc1O, C3H4N4O3S

15
NS(=O)(=O)c1nncnc1O C3H4N4O3S
N 2.3682 -1.0971 0.0807
S 1.5916 0.1600 -0.5662
O 1.4034 -0.1301 -1.9599
O 2.2492 1.3400 -0.1374
C -0.0475 0.1667 0.1216
N -0.1120 -0.0746 1.4143
N -1.2897 -0.0264 2.0307
C -2.3417 0.2819 1.2746
N -2.3662 0.5100 -0.0388
C -1.2008 0.4412 -0.6515
O -1.1892 0.6302 -1.9569
H 2.5124 -0.9986 1.0765
H 1.9981 -1.9954 -0.1939
H -3.2851 0.3400 1.7981
H -0.2907 0.4524 -2.2919

Vibrational wavenumbers, cm⁻¹: 49, 109, 186, 203, 272, 308, 324, 366, 444, 470, 508, 529, 570, 597, 608, 658, 724, 743, 815, 909, 939, 993, 1079, 1094, 1100, 1185, 1212, 1288, 1384, 1392, 1429, 1477, 1579, 1599, 1608, 3213, 3533, 3565, 3650
Zero-point energy: 2.648 eV
Entropy at 298.15 K (vibrations below 60 cm^-1 counted as 60): 397.4 J/(mol K)
Rotational constants (GHz): 1.861, 0.863, 0.670

NS(=O)(=O)c1nnn([C@@H](OC(F)F)C2CCCC2)n1, C8H13F2N5O3S

32
NS(=O)(=O)c1nnn([C@@H](OC(F)F)C2CCCC2)n1 C8H13F2N5O3S
N -0.0638 3.6607 3.9423
S -0.3742 2.0824 3.7706
O 0.5127 1.3719 4.6191
O -1.7836 1.9189 3.8222
C 0.1021 1.7267 2.1027
N 0.2113 2.6752 1.1487
N 0.5180 2.0320 0.0501
N 0.5765 0.7533 0.3791
C 0.8472 -0.2913 -0.6058
O 2.0264 -0.9835 -0.2467
C 3.1933 -0.4657 -0.7135
F 3.3651 0.8106 -0.3143
F 3.2038 -0.4388 -2.0659
C -0.2917 -1.2834 -0.6552
C -1.6489 -0.5872 -0.8739
C -2.4230 -1.5539 -1.7663
C -1.3491 -2.0408 -2.7349
C -0.1305 -2.2767 -1.8329
N 0.3203 0.5024 1.6510
H 0.9215 3.8805 3.9349
H -0.6150 4.2506 3.3355
H 0.9679 0.2402 -1.5493
H 4.0105 -1.0805 -0.3538
H -0.2871 -1.8113 0.2981
H -1.5018 0.3542 -1.4116
H -2.1496 -0.3534 0.0637
H -3.2726 -1.0849 -2.2589
H -2.7981 -2.3907 -1.1732
H -1.6344 -2.9304 -3.2928
H -1.1340 -1.2521 -3.4590
H -0.1335 -3.2964 -1.4515
H 0.8141 -2.1386 -2.3584

Vibrational wavenumbers, cm⁻¹: 13, 20, 25, 37, 55, 71, 78, 101, 124, 158, 187, 212, 274, 277, 298, 312, 356, 378, 410, 441, 458, 483, 528, 536, 559, 564, 582, 636, 674, 726, 758, 763, 831, 842, 879, 886, 904, 926, 940, 962, 993, 1038, 1043, 1049, 1085, 1089, 1096, 1102, 1125, 1141, 1189, 1201, 1211, 1219, 1232, 1245, 1252, 1274, 1313, 1319, 1335, 1348, 1353, 1356, 1370, 1381, 1383, 1410, 1420, 1430, 1448, 1481, 1497, 1500, 1503, 1522, 1599, 3026, 3041, 3048, 3064, 3082, 3104, 3108, 3112, 3112, 3120, 3175, 3538, 3654
Zero-point energy: 6.633 eV
Entropy at 298.15 K (vibrations below 60 cm^-1 counted as 60): 580.5 J/(mol K)
Rotational constants (GHz): 0.521, 0.213, 0.169

NS(=O)(=O)c1nnnc2cccnc12, C6H5N5O2S

19
NS(=O)(=O)c1nnnc2cccnc12 C6H5N5O2S
N 2.2858 -2.0791 -1.9906
S 0.8752 -1.2916 -1.9070
O -0.1569 -2.2677 -1.9292
O 0.9419 -0.2050 -2.8198
C 0.8367 -0.5611 -0.2633
N 1.8687 -0.7827 0.5011
N 1.9101 -0.2552 1.7721
N 0.9482 0.4555 2.2285
C -0.1553 0.7104 1.4551
C -1.2010 1.4966 1.9801
C -2.2809 1.7238 1.1708
C -2.3011 1.1707 -0.1344
N -1.3389 0.4355 -0.6473
C -0.2743 0.2134 0.1562
H 2.3480 -2.8524 -1.3439
H 3.0867 -1.4656 -1.9428
H -1.1195 1.8873 2.9839
H -3.1186 2.3173 1.5057
H -3.1548 1.3499 -0.7753

Vibrational wavenumbers, cm⁻¹: 46, 71, 129, 167, 173, 255, 263, 288, 332, 434, 435, 449, 460, 502, 546, 563, 584, 618, 653, 684, 704, 811, 839, 849, 857, 902, 929, 986, 1017, 1039, 1048, 1102, 1147, 1210, 1237, 1264, 1294, 1357, 1388, 1439, 1465, 1480, 1571, 1603, 1609, 1642, 3181, 3207, 3220, 3537, 3648
Zero-point energy: 3.424 eV
Entropy at 298.15 K (vibrations below 60 cm^-1 counted as 60): 437.2 J/(mol K)
Rotational constants (GHz): 1.189, 0.541, 0.402